## Isomers of C13H19N3OS, computed (isolated molecules, 298.15 K, machine-learned potential, ±0.012 eV)

| isomer | enthalpy above the lowest of these (eV) |
| --- | --- |
| O=C(N[C@H]1CCC[C@H]2CCC[C@H]2S1)n1ccnc1 | 0.036 |
| O=C(N[C@H]1CCC[C@@H]2CCC[C@@H]2S1)n1ccnc1 | 0.000 |
| O=C(N[C@H]1CCC[C@H]2CCC[C@@H]2S1)n1ccnc1 | 0.009 |
| O=C(N[C@H]1CCC[C@@H]2CCC[C@H]2S1)n1ccnc1 | 0.035 |